Conformers, computed (gas phase, atoms numbered as in the SMILES, hydrogens last, ±0.1 kcal/mol)

Fc1ccc2nc(Cc3ccccc3)[nH]c2c1

{"conformer": "1", "shape": "N6-C7-C8-C9 145°; C7-C8-C9-C10 -73°", "relative_energy_kcal_per_mol": 0.00}
{"conformer": "2", "shape": "N6-C7-C8-C9 138°; C7-C8-C9-C10 110°", "relative_energy_kcal_per_mol": 0.05}
{"conformer": "3", "shape": "N6-C7-C8-C9 131°; C7-C8-C9-C10 -55°", "relative_energy_kcal_per_mol": 0.16}
{"conformer": "4", "shape": "N6-C7-C8-C9 180°; C7-C8-C9-C10 -89°", "relative_energy_kcal_per_mol": 0.18}
{"conformer": "5", "shape": "N6-C7-C8-C9 -81°; C7-C8-C9-C10 -48°", "relative_energy_kcal_per_mol": 2.46}

CN(C)c1c[nH]cc1S(N)(=O)=O

{"conformer": "1", "shape": "C1-N2-C4-C5 -105°; C7-C8-S9-N10 -124°; C8-S9-N10-H22 -54°", "relative_energy_kcal_per_mol": 0.00}
{"conformer": "2", "shape": "C1-N2-C4-C5 22°; C7-C8-S9-N10 -119°; C8-S9-N10-H22 168°", "relative_energy_kcal_per_mol": 2.22}
{"conformer": "3", "shape": "C1-N2-C4-C5 21°; C7-C8-S9-N10 -122°; C8-S9-N10-H22 177°", "relative_energy_kcal_per_mol": 2.23}
{"conformer": "4", "shape": "C1-N2-C4-C5 127°; C7-C8-S9-N10 -105°; C8-S9-N10-H22 89°", "relative_energy_kcal_per_mol": 3.64}
{"conformer": "5", "shape": "C1-N2-C4-C5 -4°; C7-C8-S9-N10 16°; C8-S9-N10-H22 102°", "relative_energy_kcal_per_mol": 4.25}

CC#C[C@H](O)/C=C/C(=O)B(O)O

{"conformer": "1", "shape": "C3-C4-O5-H17 -54°; C3-C4-C6-C7 -3°; C6-C7-C8-O9 -179°; C7-C8-B10-O11 0°; C8-B10-O11-H20 180°; hydrogen bond O12-H···O9 2.15 Å", "relative_energy_kcal_per_mol": 0.00}
{"conformer": "2", "shape": "C3-C4-O5-H17 47°; C3-C4-C6-C7 -13°; C6-C7-C8-O9 -179°; C7-C8-B10-O11 -178°; C8-B10-O11-H20 0°; hydrogen bond O11-H···O9 2.14 Å", "relative_energy_kcal_per_mol": 0.59}
{"conformer": "3", "shape": "C3-C4-O5-H17 37°; C3-C4-C6-C7 -115°; C6-C7-C8-O9 -3°; C7-C8-B10-O11 -179°; C8-B10-O11-H20 0°; hydrogen bond O11-H···O9 2.25 Å", "relative_energy_kcal_per_mol": 2.02}
{"conformer": "4", "shape": "C3-C4-O5-H17 -39°; C3-C4-C6-C7 -117°; C6-C7-C8-O9 -3°; C7-C8-B10-O11 -1°; C8-B10-O11-H20 -1°; hydrogen bond O12-H···O9 2.22 Å", "relative_energy_kcal_per_mol": 5.49}
{"conformer": "5", "shape": "C3-C4-O5-H17 38°; C3-C4-C6-C7 -113°; C6-C7-C8-O9 -176°; C7-C8-B10-O11 -62°; C8-B10-O11-H20 -175°", "relative_energy_kcal_per_mol": 8.88}

CC#C[C@H](O)/C=C\C(=O)B(O)O

{"conformer": "1", "shape": "C3-C4-O5-H17 -60°; C3-C4-C6-C7 71°; C6-C7-C8-O9 16°; C7-C8-B10-O11 -3°; C8-B10-O11-H20 -179°; hydrogen bond O5-H···O9 1.84 Å; hydrogen bond O12-H···O9 2.26 Å", "relative_energy_kcal_per_mol": 0.00}
{"conformer": "2", "shape": "C3-C4-O5-H17 45°; C3-C4-C6-C7 -85°; C6-C7-C8-O9 7°; C7-C8-B10-O11 179°; C8-B10-O11-H20 0°; hydrogen bond O11-H···O9 2.24 Å", "relative_energy_kcal_per_mol": 0.81}
{"conformer": "3", "shape": "C3-C4-O5-H17 46°; C3-C4-C6-C7 -89°; C6-C7-C8-O9 12°; C7-C8-B10-O11 179°; C8-B10-O11-H20 0°; hydrogen bond O11-H···O9 2.25 Å", "relative_energy_kcal_per_mol": 0.82}

CS[C@H]1CCCN(CNc2ncsn2)[C@@H]1S(N)(=O)=O

{"conformer": "1", "shape": "C1-S2-C3-C4 87°; C6-N7-C8-N9 -71°; N7-C8-N9-C10 71°; C8-N9-C10-N11 40°; N7-C15-S16-N17 -42°; S2 on C3 axial; C8 on N7 equatorial; S16 on C15 axial; hydrogen bond N9-H···O18 2.00 Å; hydrogen bond N17-H···N14 2.20 Å", "relative_energy_kcal_per_mol": 0.00}
{"conformer": "2", "shape": "C1-S2-C3-C4 159°; C6-N7-C8-N9 173°; N7-C8-N9-C10 -56°; C8-N9-C10-N11 -40°; N7-C15-S16-N17 176°; S2 on C3 axial; C8 on N7 equatorial; S16 on C15 axial", "relative_energy_kcal_per_mol": 0.76}
{"conformer": "3", "shape": "C1-S2-C3-C4 162°; C6-N7-C8-N9 60°; N7-C8-N9-C10 -89°; C8-N9-C10-N11 -25°; N7-C15-S16-N17 53°; S2 on C3 axial; C8 on N7 axial; S16 on C15 axial", "relative_energy_kcal_per_mol": 1.59}
{"conformer": "4", "shape": "C1-S2-C3-C4 75°; C6-N7-C8-N9 -68°; N7-C8-N9-C10 -68°; C8-N9-C10-N11 177°; N7-C15-S16-N17 -45°; hydrogen bond N17-H···N14 2.07 Å", "relative_energy_kcal_per_mol": 5.84}
{"conformer": "5", "shape": "C1-S2-C3-C4 65°; C6-N7-C8-N9 67°; N7-C8-N9-C10 81°; C8-N9-C10-N11 175°; N7-C15-S16-N17 39°; S2 on C3 equatorial; C8 on N7 axial; S16 on C15 equatorial; hydrogen bond N17-H···N14 2.00 Å", "relative_energy_kcal_per_mol": 6.20}

CN(/C=C/c1ccccc1)Cc1ccco1

{"conformer": "1", "shape": "C1-N2-C3-C4 -6°; C3-C4-C5-C6 -158°; C1-N2-C11-C12 -71°; N2-C11-C12-C13 -103°", "relative_energy_kcal_per_mol": 0.00}
{"conformer": "2", "shape": "C1-N2-C3-C4 -6°; C3-C4-C5-C6 -160°; C1-N2-C11-C12 -69°; N2-C11-C12-C13 -26°", "relative_energy_kcal_per_mol": 0.05}
{"conformer": "3", "shape": "C1-N2-C3-C4 -6°; C3-C4-C5-C6 -162°; C1-N2-C11-C12 -67°; N2-C11-C12-C13 -34°", "relative_energy_kcal_per_mol": 0.10}
{"conformer": "4", "shape": "C1-N2-C3-C4 -9°; C3-C4-C5-C6 163°; C1-N2-C11-C12 -72°; N2-C11-C12-C13 -17°", "relative_energy_kcal_per_mol": 0.30}
{"conformer": "5", "shape": "C1-N2-C3-C4 153°; C3-C4-C5-C6 160°; C1-N2-C11-C12 -71°; N2-C11-C12-C13 -27°", "relative_energy_kcal_per_mol": 0.91}